Calculated bond lengths and angles (gas phase, atoms numbered as in the SMILES, hydrogens last)

**CC[C@H]1CC[C@H](N)C1**

{"bond": "C1-C2", "length_angstrom": 1.522}
{"bond": "C2-C3", "length_angstrom": 1.522}
{"bond": "C3-C4", "length_angstrom": 1.548}
{"bond": "C4-C5", "length_angstrom": 1.540}
{"bond": "C5-C6", "length_angstrom": 1.526}
{"bond": "C6-N7", "length_angstrom": 1.465}
{"bond": "C6-C8", "length_angstrom": 1.524}
{"bond": "C8-C3", "length_angstrom": 1.536}

{"angle": "C1-C2-C3", "value_degrees": 113.1}
{"angle": "C2-C3-C4", "value_degrees": 113.4}
{"angle": "C2-C3-C8", "value_degrees": 113.5}
{"angle": "C4-C3-C8", "value_degrees": 104.6}
{"angle": "C3-C4-C5", "value_degrees": 106.4}
{"angle": "C4-C5-C6", "value_degrees": 104.9}
{"angle": "C5-C6-N7", "value_degrees": 109.1}
{"angle": "C5-C6-C8", "value_degrees": 102.3}
{"angle": "N7-C6-C8", "value_degrees": 109.0}
{"angle": "C6-C8-C3", "value_degrees": 104.6}

**NS(=O)(=O)c1ccc(Br)c(CCO)c1NO**

{"bond": "N1-S2", "length_angstrom": 1.626}
{"bond": "S2=O3", "length_angstrom": 1.424}
{"bond": "S2=O4", "length_angstrom": 1.428}
{"bond": "S2-C5", "length_angstrom": 1.775}
{"bond": "C5:C6", "length_angstrom": 1.388}
{"bond": "C6:C7", "length_angstrom": 1.387}
{"bond": "C7:C8", "length_angstrom": 1.387}
{"bond": "C8-Br9", "length_angstrom": 1.894}
{"bond": "C8:C10", "length_angstrom": 1.399}
{"bond": "C10-C11", "length_angstrom": 1.504}
{"bond": "C11-C12", "length_angstrom": 1.518}
{"bond": "C12-O13", "length_angstrom": 1.430}
{"bond": "C10:C14", "length_angstrom": 1.404}
{"bond": "C14-N15", "length_angstrom": 1.431}
{"bond": "N15-O16", "length_angstrom": 1.452}
{"bond": "C14:C5", "length_angstrom": 1.402}

{"angle": "N1-S2-O3", "value_degrees": 107.0}
{"angle": "N1-S2-O4", "value_degrees": 106.9}
{"angle": "N1-S2-C5", "value_degrees": 105.9}
{"angle": "O3-S2-O4", "value_degrees": 121.4}
{"angle": "O3-S2-C5", "value_degrees": 107.5}
{"angle": "O4-S2-C5", "value_degrees": 107.3}
{"angle": "S2-C5-C6", "value_degrees": 117.8}
{"angle": "S2-C5-C14", "value_degrees": 121.2}
{"angle": "C6-C5-C14", "value_degrees": 121.0}
{"angle": "C5-C6-C7", "value_degrees": 119.5}
{"angle": "C6-C7-C8", "value_degrees": 119.3}
{"angle": "C7-C8-Br9", "value_degrees": 116.9}
{"angle": "C7-C8-C10", "value_degrees": 122.8}
{"angle": "Br9-C8-C10", "value_degrees": 120.4}

**O=C(/C=C/c1ccc(Cl)cc1)OCC(F)F**

{"bond": "O1=C2", "length_angstrom": 1.207}
{"bond": "C2-C3", "length_angstrom": 1.471}
{"bond": "C3=C4", "length_angstrom": 1.340}
{"bond": "C4-C5", "length_angstrom": 1.460}
{"bond": "C5:C6", "length_angstrom": 1.400}
{"bond": "C6:C7", "length_angstrom": 1.385}
{"bond": "C7:C8", "length_angstrom": 1.392}
{"bond": "C8-Cl9", "length_angstrom": 1.728}
{"bond": "C8:C10", "length_angstrom": 1.387}
{"bond": "C10:C11", "length_angstrom": 1.389}
{"bond": "C2-O12", "length_angstrom": 1.353}
{"bond": "O12-C13", "length_angstrom": 1.425}
{"bond": "C13-C14", "length_angstrom": 1.510}
{"bond": "C14-F15", "length_angstrom": 1.356}
{"bond": "C14-F16", "length_angstrom": 1.358}
{"bond": "C11:C5", "length_angstrom": 1.397}

{"angle": "O1-C2-C3", "value_degrees": 126.3}
{"angle": "O1-C2-O12", "value_degrees": 123.1}
{"angle": "C3-C2-O12", "value_degrees": 110.6}
{"angle": "C2-C3-C4", "value_degrees": 119.4}
{"angle": "C3-C4-C5", "value_degrees": 126.8}
{"angle": "C4-C5-C6", "value_degrees": 123.0}
{"angle": "C4-C5-C11", "value_degrees": 118.6}
{"angle": "C6-C5-C11", "value_degrees": 118.4}
{"angle": "C5-C6-C7", "value_degrees": 120.9}
{"angle": "C6-C7-C8", "value_degrees": 119.3}
{"angle": "C7-C8-Cl9", "value_degrees": 119.3}
{"angle": "C7-C8-C10", "value_degrees": 121.1}
{"angle": "Cl9-C8-C10", "value_degrees": 119.6}
{"angle": "C8-C10-C11", "value_degrees": 118.9}